# Computed bonds broken and formed (gas phase, 298.15 K, bond dissociation enthalpies in kcal/mol, machine-learned potential, ±0.6 kcal/mol)

N#Cc1c[nH]c2cc(C(F)(F)F)ccc12 + Cl → N#Cc1c(Cl)[nH]c2cc(C(F)(F)F)ccc12 + [H][H]; broken C-H in N#Cc1c[nH]c2cc(C(F)(F)F)ccc12 120.9, Cl-H in Cl 103.0; formed C-Cl in N#Cc1c(Cl)[nH]c2cc(C(F)(F)F)ccc12 101.8, H-H in [H][H] 104.1; ΔH 223.9 - 205.9 = 18.0 kcal/mol

N#Cc1c[nH]c2cc(C3CC3)ccc12 + O → OC1CC1 + N#Cc1c[nH]c2ccccc12; broken C-C in N#Cc1c[nH]c2cc(C3CC3)ccc12 113.0, O-H in O 118.6; formed C-O in OC1CC1 102.7, C-H in N#Cc1c[nH]c2ccccc12 113.2; ΔH 231.6 - 215.9 = 15.7 kcal/mol

N#Cc1ccc2c(C(=O)O)c[nH]c2c1 + Cl → N#Cc1ccc2c(C(=O)O)c(Cl)[nH]c2c1 + [H][H]; broken C-H in N#Cc1ccc2c(C(=O)O)c[nH]c2c1 120.7, Cl-H in Cl 103.0; formed C-Cl in N#Cc1ccc2c(C(=O)O)c(Cl)[nH]c2c1 100.5, H-H in [H][H] 104.1; ΔH 223.7 - 204.6 = 19.1 kcal/mol

N#Cc1ccc2c(C3CC3)c[nH]c2c1 + O → N#Cc1ccc2c(O)c[nH]c2c1 + C1CC1; broken C-C in N#Cc1ccc2c(C3CC3)c[nH]c2c1 120.0, O-H in O 118.6; formed C-O in N#Cc1ccc2c(O)c[nH]c2c1 113.0, C-H in C1CC1 108.7; ΔH 238.6 - 221.7 = 16.9 kcal/mol